Computed isomers of C9H6N2O2 (gas phase, 298.15 K, ±0.2 kcal/mol)

isomer                          relative enthalpy (kcal/mol)
N#C/C=C/c1cccc([N+](=O)[O-])c1  0.0
N#C/C=C\c1cccc([N+](=O)[O-])c1  0.2